**Isomers of C7H11N, computed (gas phase, 298.15 K, ±0.18 kcal/mol)**

isomer: ΔH relative to the lowest isomer listed (kcal/mol)
C=CC/C=C/C=C/N: 0.0
C=CC/C=C/C=C\N: 0.4
C=CC/C=C\C=C\N: 0.9
C=CC/C=C\C=C/N: 1.2